Computed bond dissociation enthalpies (isolated molecules, 298.15 K, ±1.6 kJ/mol):

FC(F)CBr

bond: radicals formed; bond dissociation enthalpy (kJ/mol)
C-F: [F] + F[CH]CBr; 487.8
C-H: FC(F)[CH]Br + [H]; 420.0
C-H: F[C](F)CBr + [H]; 415.9
C-C: F[CH]F + [CH2]Br; 387.9
C-Br: [CH2]C(F)F + [Br]; 293.3

[SiH3]CBr

C-H: [SiH3][CH]Br + [H]; 401.4
Si-H: [SiH2]CBr + [H]; 384.2
C-Si: [SiH3] + [CH2]Br; 356.5
C-Br: [CH2][SiH3] + [Br]; 282.0